Relaxed molecules: calculated positions (bohr); atoms in the order of the SMILES, hydrogens last

# OCC[C@@H]1C=CCC1

{"atoms": ["O", "C", "C", "C", "C", "C", "C", "C", "H", "H", "H", "H", "H", "H", "H", "H", "H", "H", "H", "H"],
 "positions": [[-3.445, -0.889, 2.906], [-2.51, -2.484, 0.963], [0.333, -2.896, 1.09], [1.953, -0.646, 0.237], [1.475, 1.741, 1.721], [0.39, 3.547, 0.331], [-0.032, 2.717, -2.357], [1.439, 0.205, -2.515], [-2.646, 0.727, 2.707], [-3.055, -1.756, -0.897], [-3.474, -4.284, 1.218], [0.809, -4.512, -0.107], [0.817, -3.416, 3.028], [3.925, -1.218, 0.448], [1.923, 1.909, 3.708], [-0.162, 5.385, 1.03], [0.658, 4.104, -3.714], [-2.048, 2.472, -2.737], [0.426, -1.232, -3.587], [3.233, 0.527, -3.472]]}

Bonds of each atom but hydrogen, with their lengths:
O1: C2 2.682, H9 1.814
C2: O1 2.682, C3 2.876, H10 2.070, H11 2.058
C3: C2 2.876, C4 2.901, H12 2.067, H13 2.064
C4: C3 2.901, C5 2.851, C8 2.926, H14 2.064
C5: C4 2.851, C6 2.524, H15 2.044
C6: C5 2.524, C7 2.845, H16 2.042
C7: C6 2.845, C8 2.915, H17 2.059, H18 2.066
C8: C4 2.926, C7 2.915, H19 2.059, H20 2.059

Angles: O1–C2–C3 113°, C2–C3–C4 115°, C3–C4–C5 114°, C3–C4–C8 114°, C5–C4–C8 103°, C4–C5–C6 113°, C5–C6–C7 112°, C6–C7–C8 103°, C4–C8–C7 107°

# CC(C)CC[C@@H](Br)c1ccc(C#N)cc1

{"atoms": ["C", "C", "C", "C", "C", "C", "Br", "C", "C", "C", "C", "C", "N", "C", "C", "H", "H", "H", "H", "H", "H", "H", "H", "H", "H", "H", "H", "H", "H", "H", "H"],
 "positions": [[2.635, 4.143, -4.773], [0.362, 4.294, -3.011], [-2.047, 3.6, -4.43], [0.786, 2.595, -0.717], [-1.293, 2.78, 1.272], [-0.653, 1.238, 3.609], [-3.307, 1.745, 6.163], [-0.344, -1.536, 3.124], [-2.253, -2.931, 1.952], [-1.915, -5.471, 1.425], [0.356, -6.653, 2.077], [0.715, -9.281, 1.524], [1.009, -11.403, 1.07], [2.265, -5.283, 3.264], [1.902, -2.736, 3.779], [2.397, 5.386, -6.399], [4.372, 4.681, -3.803], [2.871, 2.22, -5.478], [0.185, 6.244, -2.341], [-2.261, 4.767, -6.113], [-1.98, 1.629, -5.034], [-3.733, 3.858, -3.276], [0.962, 0.637, -1.361], [2.597, 3.09, 0.154], [-1.558, 4.745, 1.836], [-3.092, 2.127, 0.512], [1.041, 1.973, 4.512], [-4.024, -2.026, 1.472], [-3.392, -6.551, 0.518], [4.011, -6.21, 3.773], [3.385, -1.671, 4.698]]}

Bonds of each atom but hydrogen, with their lengths:
C1: C2 2.880, H16 2.060, H17 2.061, H18 2.062
C2: C1 2.880, C3 2.881, C4 2.886, H19 2.069
C3: C2 2.881, H20 2.059, H21 2.063, H22 2.059
C4: C2 2.886, C5 2.883, H23 2.069, H24 2.070
C5: C4 2.883, C6 2.872, H25 2.061, H26 2.059
C6: C5 2.872, Br7 3.718, C8 2.833, H27 2.056
Br7: C6 3.718
C8: C6 2.833, C9 2.639, C15 2.629
C9: C8 2.639, C10 2.616, H28 2.046
C10: C9 2.616, C11 2.642, H29 2.042
C11: C10 2.642, C12 2.709, C14 2.633
C12: C11 2.709, N13 2.190
N13: C12 2.190
C14: C11 2.633, C15 2.624, H30 2.041
C15: C8 2.629, C14 2.624, H31 2.044

Angles: C1–C2–C3 110°, C1–C2–C4 110°, C3–C2–C4 112°, C2–C4–C5 114°, C4–C5–C6 111°, C5–C6–Br7 109°, C5–C6–C8 114°, Br7–C6–C8 109°, C6–C8–C9 121°, C6–C8–C15 120°, C9–C8–C15 119°, C8–C9–C10 121°, C9–C10–C11 120°, C10–C11–C12 120°, C10–C11–C14 120°, C12–C11–C14 120°, C11–C12–N13 180°, C11–C14–C15 120°, C8–C15–C14 121°

# CC(=O)NC[C@@H](CCl)OC(C)=O

{"atoms": ["C", "C", "O", "N", "C", "C", "C", "Cl", "O", "C", "C", "O", "H", "H", "H", "H", "H", "H", "H", "H", "H", "H", "H", "H"],
 "positions": [[-1.546, 0.338, -5.814], [-0.793, 1.197, -3.201], [1.229, 2.222, -2.793], [-2.519, 0.759, -1.349], [-2.115, 1.573, 1.229], [-0.884, -0.449, 2.866], [-2.238, -2.971, 2.836], [-5.425, -2.64, 3.873], [1.571, -1.057, 1.9], [3.397, 0.684, 2.358], [5.746, 0.079, 0.918], [3.08, 2.469, 3.728], [-3.368, -0.611, -5.864], [-0.097, -0.934, -6.524], [-1.604, 1.981, -7.047], [-4.179, -0.028, -1.817], [-0.893, 3.224, 1.204], [-3.922, 2.096, 2.059], [-0.717, 0.265, 4.789], [-2.283, -3.743, 0.935], [-1.311, -4.298, 4.094], [6.142, -1.934, 0.98], [5.41, 0.621, -1.039], [7.314, 1.157, 1.678]]}

Bonds of each atom but hydrogen, with their lengths:
C1: C2 2.852, H13 2.055, H14 2.055, H15 2.055
C2: C1 2.852, O3 2.303, N4 2.569
O3: C2 2.303
N4: C2 2.569, C5 2.733, H16 1.896
C5: N4 2.733, C6 2.878, H17 2.054, H18 2.056
C6: C5 2.878, C7 2.863, O9 2.707, H19 2.058
C7: C6 2.863, Cl8 3.368, H20 2.052, H21 2.050
Cl8: C7 3.368
O9: C6 2.707, C10 2.564
C10: O9 2.564, C11 2.821, O12 2.272
C11: C10 2.821, H22 2.053, H23 2.058, H24 2.049
O12: C10 2.272

Angles: C1–C2–O3 122°, C1–C2–N4 116°, O3–C2–N4 123°, C2–N4–C5 122°, N4–C5–C6 113°, C5–C6–C7 114°, C5–C6–O9 110°, C7–C6–O9 103°, C6–C7–Cl8 111°, C6–O9–C10 115°, O9–C10–C11 111°, O9–C10–O12 123°, C11–C10–O12 126°

# CC(=O)NC[C@@](N)(C#N)[C@@H]1CO1

{"atoms": ["C", "C", "O", "N", "C", "C", "N", "C", "N", "C", "C", "O", "H", "H", "H", "H", "H", "H", "H", "H", "H", "H", "H"],
 "positions": [[-1.289, -6.09, 1.458], [0.431, -4.033, 0.493], [1.623, -4.243, -1.466], [0.606, -1.949, 2.001], [2.104, 0.203, 1.288], [0.452, 2.413, 0.357], [-1.353, 3.071, 2.339], [2.156, 4.539, -0.257], [3.528, 6.195, -0.651], [-1.06, 1.647, -1.948], [-0.478, 2.512, -4.497], [-2.498, 3.629, -3.066], [-2.545, -5.45, 2.952], [-2.388, -6.818, -0.115], [-0.123, -7.624, 2.18], [-0.652, -1.72, 3.402], [3.213, 0.855, 2.899], [3.389, -0.39, -0.202], [-2.63, 4.311, 1.637], [-0.455, 3.946, 3.787], [-2.079, -0.11, -1.707], [1.124, 3.743, -4.812], [-1.078, 1.364, -6.076]]}

Bonds of each atom but hydrogen, with their lengths:
C1: C2 2.850, H13 2.054, H14 2.052, H15 2.058
C2: C1 2.850, O3 2.303, N4 2.578
O3: C2 2.303
N4: C2 2.578, C5 2.717, H16 1.897
C5: N4 2.717, C6 2.912, H17 2.062, H18 2.055
C6: C5 2.912, N7 2.760, C8 2.793, C10 2.861
N7: C6 2.760, H19 1.913, H20 1.915
C8: C6 2.793, N9 2.186
N9: C8 2.186
C10: C6 2.861, C11 2.754, O12 2.692, H21 2.045
C11: C10 2.754, O12 2.716, H22 2.045, H23 2.042
O12: C10 2.692, C11 2.716

Angles: C1–C2–O3 122°, C1–C2–N4 115°, O3–C2–N4 122°, C2–N4–C5 122°, N4–C5–C6 112°, C5–C6–N7 109°, C5–C6–C8 108°, C5–C6–C10 111°, N7–C6–C8 112°, N7–C6–C10 107°, C8–C6–C10 110°, C6–C8–N9 178°, C6–C10–C11 123°, C6–C10–O12 115°, C11–C10–O12 60°, C10–C11–O12 59°, C10–O12–C11 61°

# C=C(C#CC)CO/C=C/OC

{"atoms": ["C", "C", "C", "C", "C", "C", "O", "C", "C", "O", "C", "H", "H", "H", "H", "H", "H", "H", "H", "H", "H", "H", "H"],
 "positions": [[3.558, -0.358, 3.924], [2.806, 0.755, 1.785], [4.197, 2.758, 0.619], [5.288, 4.455, -0.455], [6.65, 6.5, -1.705], [0.44, 0.022, 0.392], [-0.788, -1.95, 1.681], [-2.981, -2.8, 0.617], [-4.031, -1.928, -1.513], [-6.223, -2.779, -2.567], [-7.446, -4.755, -1.258], [5.276, 0.237, 4.848], [2.456, -1.863, 4.746], [5.725, 8.306, -1.364], [8.58, 6.621, -1.005], [6.721, 6.19, -3.738], [-0.807, 1.671, 0.243], [0.929, -0.568, -1.531], [-3.791, -4.3, 1.73], [-3.223, -0.426, -2.627], [-9.13, -5.208, -2.332], [-7.973, -4.161, 0.647], [-6.23, -6.42, -1.135]]}

Bonds of each atom but hydrogen, with their lengths:
C1: C2 2.526, H12 2.039, H13 2.038
C2: C1 2.526, C3 2.703, C6 2.842
C3: C2 2.703, C4 2.286
C4: C3 2.286, C5 2.757
C5: C4 2.757, H14 2.058, H15 2.057, H16 2.058
C6: C2 2.842, O7 2.657, H17 2.073, H18 2.070
O7: C6 2.657, C8 2.581
C8: O7 2.581, C9 2.530, H19 2.036
C9: C8 2.530, O10 2.577, H20 2.037
O10: C9 2.577, C11 2.667
C11: O10 2.667, H21 2.048, H22 2.064, H23 2.065

Angles: C1–C2–C3 123°, C1–C2–C6 123°, C3–C2–C6 114°, C2–C3–C4 177°, C3–C4–C5 179°, C2–C6–O7 110°, C6–O7–C8 116°, O7–C8–C9 126°, C8–C9–O10 126°, C9–O10–C11 116°

# COP(=O)(OC)Oc1ccc(N(C)C)o1

{"atoms": ["C", "O", "P", "O", "O", "C", "O", "C", "C", "C", "C", "N", "C", "C", "O", "H", "H", "H", "H", "H", "H", "H", "H", "H", "H", "H", "H", "H", "H"],
 "positions": [[-0.359, 6.766, -5.573], [1.61, 5.08, -4.764], [1.561, 4.1, -1.972], [0.98, 5.976, -0.046], [4.136, 2.676, -1.699], [6.297, 4.057, -0.811], [-0.393, 1.824, -2.201], [-1.105, 0.527, -0.103], [-1.59, 1.152, 2.314], [-2.247, -1.201, 3.53], [-2.137, -3.008, 1.712], [-2.719, -5.555, 1.648], [-0.809, -7.135, 0.447], [-3.496, -6.509, 4.094], [-1.421, -1.975, -0.547], [-2.116, 5.724, -5.795], [-0.598, 8.277, -4.203], [0.238, 7.522, -7.381], [6.957, 5.339, -2.277], [7.738, 2.661, -0.402], [5.813, 5.11, 0.884], [-1.463, 3.014, 3.115], [-2.735, -1.475, 5.482], [0.91, -7.275, 1.598], [-1.588, -9.019, 0.181], [-0.323, -6.357, -1.388], [-4.081, -8.468, 3.88], [-5.094, -5.415, 4.784], [-1.97, -6.419, 5.496]]}

Bonds of each atom but hydrogen, with their lengths:
C1: O2 2.716, H16 2.055, H17 2.054, H18 2.049
O2: C1 2.716, P3 2.959
P3: O2 2.959, O4 2.751, O5 2.955, O7 3.008
O4: P3 2.751
O5: P3 2.955, C6 2.714
C6: O5 2.714, H19 2.056, H20 2.048, H21 2.053
O7: P3 3.008, C8 2.567
C8: O7 2.567, C9 2.543, O15 2.561
C9: C8 2.543, C10 2.729, H22 2.031
C10: C9 2.729, C11 2.566, H23 2.031
C11: C10 2.566, N12 2.613, O15 2.585
N12: C11 2.613, C13 2.754, C14 2.738
C13: N12 2.754, H24 2.073, H25 2.056, H26 2.052
C14: N12 2.738, H27 2.056, H28 2.056, H29 2.074
O15: C8 2.561, C11 2.585

Angles: C1–O2–P3 118°, O2–P3–O4 116°, O2–P3–O5 103°, O2–P3–O7 101°, O4–P3–O5 117°, O4–P3–O7 116°, O5–P3–O7 102°, P3–O5–C6 119°, P3–O7–C8 120°, O7–C8–C9 135°, O7–C8–O15 113°, C9–C8–O15 112°, C8–C9–C10 105°, C9–C10–C11 106°, C10–C11–N12 134°, C10–C11–O15 110°, N12–C11–O15 115°, C11–N12–C13 115°, C11–N12–C14 112°, C13–N12–C14 113°, C8–O15–C11 106°